Computed bond dissociation enthalpies (isolated molecules, 298.15 K, some bonds left out, ±0.6 kcal/mol)

CCC(=O)CF

bond: radicals formed | bond dissociation enthalpy (kcal/mol)
- C-F: [CH2]C(=O)CC + [F] | 104.7
- C-H: [CH2]CC(=O)CF + [H] | 101.7
- C-H: CCC(=O)[CH]F + [H] | 91.2
- C-H: C[CH]C(=O)CF + [H] | 90.6
- C-C: [CH2]C + O=[C]CF | 85.6
- C-C: [CH3] + [CH2]C(=O)CF | 83.9
- C-C: CC[C]=O + [CH2]F | 83.4

C#Cc1ccc(C(N)C(=O)OC)c(B(O)O)c1

- C-C: [C]#C + COC(=O)C(N)c1cc[c]cc1B(O)O | 139.6
- C-H: [C]#Cc1ccc(C(N)C(=O)OC)c(B(O)O)c1 + [H] | 130.8
- C-B: C#Cc1c[c]c(C(N)C(=O)OC)cc1 + O[B]O | 122.1
- O-H: C#Cc1ccc(C(N)C(=O)OC)c(B([O])O)c1 + [H] | 117.1
- C-H: C#Cc1[c]cc(C(N)C(=O)OC)c(B(O)O)c1 + [H] | 113.9
- C-H: C#Cc1[c]c(B(O)O)c(C(N)C(=O)OC)cc1 + [H] | 113.8
- C-H: C#Cc1c[c]c(C(N)C(=O)OC)c(B(O)O)c1 + [H] | 112.3
- N-H: C#Cc1ccc(C([NH])C(=O)OC)c(B(O)O)c1 + [H] | 103.8
- C-O: C#Cc1ccc(C(N)[C]=O)c(B(O)O)c1 + C[O] | 101.7
- C-H: C#Cc1ccc(C(N)C(=O)O[CH2])c(B(O)O)c1 + [H] | 100.1
- C-O: C#Cc1ccc(C(N)C([O])=O)c(B(O)O)c1 + [CH3] | 88.5
- C-C: C#Cc1cc[c]c(B(O)O)c1 + COC(=O)[CH]N | 85.0
- C-H: C#Cc1ccc([C](N)C(=O)OC)c(B(O)O)c1 + [H] | 79.9
- C-C: C#Cc1ccc([CH]N)c(B(O)O)c1 + CO[C]=O | 78.0
- C-N: C#Cc1ccc([CH]C(=O)OC)c(B(O)O)c1 + [NH2] | 77.4

NC(=O)C=CC=CCc1ccccc1

- C-C: [CH]=CC(N)=O + [CH]=CCc1ccccc1 | 118.4
- C-H: NC(=O)C=CC=CCc1cc[c]cc1 + [H] | 112.9
- C-H: NC(=O)C=CC=CCc1[c]cccc1 + [H] | 112.8
- N-H: [NH]C(=O)C=CC=CCc1ccccc1 + [H] | 111.3
- C-H: NC(=O)[C]=CC=CCc1ccccc1 + [H] | 111.1
- C-H: NC(=O)C=CC=[C]Cc1ccccc1 + [H] | 109.1
- C-C: N[C]=O + [CH]=CC=CCc1ccccc1 | 101.4
- C-H: NC(=O)C=C[C]=CCc1ccccc1 + [H] | 100.1
- C-H: NC(=O)C=[C]C=CCc1ccccc1 + [H] | 100.0
- C-N: [NH2] + O=[C]C=CC=CCc1ccccc1 | 98.0
- C-C: [CH]=CC=CC(N)=O + [CH2]c1ccccc1 | 90.8
- C-C: [CH2]C=CC=CC(N)=O + [c]1ccccc1 | 82.2
- C-H: NC(=O)C=CC=C[CH]c1ccccc1 + [H] | 77.0